Computed geometry and vibrations (gas phase, Å, at the energy minimum)

**C[C@@H](CCl)C(=O)OO, C4H7ClO3**

Harmonic vibrations (cm^-1): 35, 82, 161, 192, 211, 241, 278, 380, 391, 464, 479, 662, 759, 781, 897, 908, 922, 974, 1072, 1100, 1156, 1186, 1243, 1293, 1352, 1413, 1421, 1484, 1502, 1505, 1513, 1795, 3049, 3092, 3098, 3134, 3136, 3162, 3522
Zero-point energy: 71.5 kcal/mol
Entropy at 298.15 K (vibrations below 60 cm^-1 counted as 60): 391.8 J/(mol K)
Rotational constants (GHz): 2.236, 1.169, 0.904

15
C[C@@H](CCl)C(=O)OO
H 0.61 0.66 1.85
C -0.39 0.43 -0.05
H -0.70 1.07 -0.87
O 1.71 -1.47 -2.35
H -0.62 1.90 1.50
C 0.69 -0.50 -0.55
O 1.42 -1.18 0.13
O 0.73 -0.52 -1.89
H -2.36 0.24 0.80
H -1.95 -1.04 -0.35
H 2.07 -1.77 -1.49
C -1.56 -0.41 0.45
C 0.16 1.28 1.08
H -1.25 -1.06 1.27
Cl 1.44 2.38 0.49

**COC(=O)CCc1cccc(C(N)=O)c1, C11H13NO3**

Harmonic vibrations (cm^-1): 20, 29, 59, 62, 121, 138, 158, 161, 195, 218, 279, 328, 361, 364, 384, 420, 443, 501, 504, 556, 586, 608, 632, 672, 712, 726, 763, 829, 854, 873, 916, 947, 976, 986, 1005, 1017, 1018, 1075, 1091, 1112, 1149, 1180, 1185, 1188, 1217, 1239, 1246, 1259, 1331, 1348, 1368, 1391, 1404, 1466, 1471, 1480, 1492, 1497, 1508, 1526, 1628, 1637, 1657, 1756, 1786, 3049, 3060, 3066, 3104, 3118, 3148, 3167, 3183, 3195, 3197, 3214, 3598, 3730
Zero-point energy: 142.9 kcal/mol
Entropy at 298.15 K (vibrations below 60 cm^-1 counted as 60): 507.4 J/(mol K)
Rotational constants (GHz): 0.844, 0.391, 0.312

28
COC(=O)CCc1cccc(C(N)=O)c1
C -0.29 -2.91 2.48
O -3.35 2.62 -1.17
H -3.41 2.47 1.28
H -0.04 1.57 0.70
H 2.10 -1.83 -0.32
C -0.11 1.25 -0.33
O 0.73 -2.61 1.53
N -2.54 2.14 0.88
C 2.20 -1.10 0.48
H -0.26 0.16 -4.02
H -0.46 -3.98 2.40
C 0.99 0.62 -0.90
C -0.23 0.46 -2.99
C -1.27 1.48 -1.07
H -1.20 -2.36 2.25
H 2.28 1.03 0.76
C 1.09 -1.32 1.48
H 0.04 -2.65 3.49
C -1.32 1.09 -2.41
H 3.13 -1.32 1.00
H 1.77 -0.26 -2.69
O 0.59 -0.47 2.17
C -2.48 2.12 -0.48
H -1.98 1.52 1.43
C 2.21 0.32 -0.07
H -2.22 1.29 -2.97
C 0.92 0.23 -2.24
H 3.11 0.45 -0.68

**C[S@@](=O)[C@@H](CC#N)CC=O, C6H9NO2S**

Harmonic vibrations (cm^-1): 54, 67, 81, 132, 146, 185, 215, 239, 247, 272, 336, 371, 392, 499, 513, 641, 709, 720, 771, 848, 938, 952, 959, 982, 1033, 1076, 1108, 1122, 1194, 1211, 1278, 1318, 1339, 1359, 1392, 1419, 1443, 1457, 1477, 1485, 1779, 2298, 2956, 3015, 3052, 3055, 3058, 3079, 3110, 3159, 3166
Zero-point energy: 91.1 kcal/mol
Entropy at 298.15 K (vibrations below 60 cm^-1 counted as 60): 443.7 J/(mol K)
Rotational constants (GHz): 1.423, 0.912, 0.636

19
C[S@@](=O)[C@@H](CC#N)CC=O
C -1.92 -0.29 -0.79
C 1.41 1.44 -0.23
N 0.42 3.43 -1.62
S 1.14 -0.81 1.17
H 0.08 -2.53 2.34
O 1.87 -1.64 0.18
H 1.93 1.83 0.64
C 0.29 0.48 0.19
C -0.45 -0.10 -1.00
C 0.88 2.57 -1.00
H -2.48 -0.67 -1.66
H -1.00 -1.10 2.20
H -0.00 -1.06 -1.29
C -0.30 -1.75 1.68
O -2.50 -0.03 0.25
H 2.14 0.91 -0.84
H -0.76 -2.20 0.81
H -0.34 0.54 -1.88
H -0.41 0.98 0.87